Calculated bond strengths of CC(=O)OC(C)P(C)C (gas phase, 298.15 K, ±0.5 kcal/mol)

bond	radicals formed	bond dissociation enthalpy (kcal/mol)
C-C	[CH3] + CC(O[C]=O)P(C)C	93.5
C-O	C[C]=O + CC([O])P(C)C	90.8
C-O	CC([O])=O + C[CH]P(C)C	84.1
C-C	CC(=O)O[CH]P(C)C + [CH3]	85.9
C-P	C[CH]OC(C)=O + C[P]C	69.5
C-P	C[P]C(C)OC(C)=O + [CH3]	75.5
C-H	[CH2]C(=O)OC(C)P(C)C + [H]	98.5
C-H	C[C](OC(C)=O)P(C)C + [H]	96.4
C-H	[CH2]C(OC(C)=O)P(C)C + [H]	101.2
C-H	[CH2]P(C)C(C)OC(C)=O + [H]	98.2